## Calculated enthalpies of homolysis of O=C(Nc1ccccc1)Nc1ccns1 (gas phase, 298.15 K, machine-learned potential, ±0.6 kcal/mol)

bond	radicals formed	enthalpy of homolysis (kcal/mol)
C-N	O=[C]Nc1ccccc1 + [NH]c1ccns1	79.5
C-N	O=[C]Nc1ccns1 + [NH]c1ccccc1	83.9
N-H	O=C([N]c1ccns1)Nc1ccccc1 + [H] (hydrogen atom)	85.0
N-H	O=C([N]c1ccccc1)Nc1ccns1 + [H] (hydrogen atom)	91.0
C-N	[NH]C(=O)Nc1ccns1 + [c]1ccccc1 (phenyl radical)	104.7
C-N	[NH]C(=O)Nc1ccccc1 + [c]1ccns1	108.1
C-H	O=C(Nc1ccccc1)Nc1c[c]ns1 + [H] (hydrogen atom)	109.9
C-H	O=C(Nc1[c]cccc1)Nc1ccns1 + [H] (hydrogen atom)	111.6
C-H	O=C(Nc1c[c]ccc1)Nc1ccns1 + [H] (hydrogen atom)	113.0
C-H	O=C(Nc1cc[c]cc1)Nc1ccns1 + [H] (hydrogen atom)	113.6
C-H	O=C(Nc1ccccc1)Nc1[c]cns1 + [H] (hydrogen atom)	116.7